Computed reaction enthalpies from bond strengths (isolated molecules, 298.15 K, bond dissociation enthalpies in kJ/mol, machine-learned potential, ±2 kJ/mol):

COc1ncno1 + methane, C -> CCOc1ncno1 + hydrogen, [H][H]: ΔH 38.4 kJ/mol
  broken: C-H in COc1ncno1 421.5, C-H in methane, C 438.0
  formed: C-C in CCOc1ncno1 385.7, H-H in hydrogen, [H][H] 435.4

COc1ncns1 + hydrogen peroxide, OO -> OCOc1ncns1 + water, O: ΔH -295.0 kJ/mol
  broken: C-H in COc1ncns1 418.4, O-O in hydrogen peroxide, OO 209.5
  formed: C-O in OCOc1ncns1 426.5, H-O in water, O 496.4

COc1ncon1 + chloromethane, CCl -> COc1noc(C)n1 + hydrogen chloride, Cl: ΔH -63.8 kJ/mol
  broken: C-H in COc1ncon1 497.1, C-Cl in chloromethane, CCl 349.7
  formed: C-C in COc1noc(C)n1 479.5, H-Cl in hydrogen chloride, Cl 431.1